**Computed electron affinities of radicals (gas phase, 298.15 K, machine-learned potential, ±0.4 kcal/mol)**

radical	anion	electron affinity (kcal/mol)
CN(C[S])[N+](=O)[O-]	CN(C[S-])[N+](=O)[O-]	63.8
[C]#CCCN=C=N	[C-]#CCCN=C=N	76.4
[C]#CCN=C=N	[C-]#CCN=C=N	76.1